## Reaction enthalpies from bond strengths, computed (isolated molecules, 298.15 K, bond dissociation enthalpies in kJ/mol, ±3 kJ/mol)

CC(=O)c1cc(CO)nc(-c2ccccc2)c1 + Cl (hydrogen chloride) → CC(=O)Cl (acetyl chloride) + OCc1cccc(-c2ccccc2)n1: ΔH 11.8 kJ/mol
  broken: C-C in CC(=O)c1cc(CO)nc(-c2ccccc2)c1 402.7, Cl-H in Cl (hydrogen chloride) 431.1
  formed: C-Cl in CC(=O)Cl (acetyl chloride) 352.4, C-H in OCc1cccc(-c2ccccc2)n1 469.6